## Computed acidities of CC(=O)OCC(N)CO (isolated molecules, 298.15 K, ±0.02 eV)

ion formed	atom	deprotonation enthalpy (eV)
[CH2-]C(=O)OCC(N)CO	C	15.566
CC(=O)OCC(N)C[O-]	O	15.965
CC(=O)OCC([NH-])CO	N	16.321